## Tautomeric equilibria, computed (gas phase, 298.15 K, ±0.5 kcal/mol)

{"tautomer_a": "OC(Cl)=C1CO1", "tautomer_b": "O=C(Cl)C1CO1", "delta_h_a_to_b_kcal_per_mol": -29.8, "delta_g_a_to_b_kcal_per_mol": -29.7}
{"tautomer_a": "C#CCC=NC(O)=CCF", "tautomer_b": "C#CCC=NC(=O)CCF", "delta_h_a_to_b_kcal_per_mol": -12.3, "delta_g_a_to_b_kcal_per_mol": -12.8}
{"tautomer_a": "N=C(CO)C(=O)OCC(F)(F)F", "tautomer_b": "NC(C=O)C(=O)OCC(F)(F)F", "delta_h_a_to_b_kcal_per_mol": -3.5, "delta_g_a_to_b_kcal_per_mol": -3.8}
{"tautomer_a": "NC(=CO)C(=O)OCC(F)(F)F", "tautomer_b": "NC(C=O)C(=O)OCC(F)(F)F", "delta_h_a_to_b_kcal_per_mol": 2.6, "delta_g_a_to_b_kcal_per_mol": 2.2}
{"tautomer_a": "N=C(C=O)C(O)OCC(F)(F)F", "tautomer_b": "NC(C=O)C(=O)OCC(F)(F)F", "delta_h_a_to_b_kcal_per_mol": -19.6, "delta_g_a_to_b_kcal_per_mol": -19.9}